**Calculated reaction enthalpies from bond strengths (gas phase, 298.15 K, bond dissociation enthalpies in kcal/mol, machine-learned potential, ±0.5 kcal/mol)**

CC(CS)CCO + hydrogen chloride (Cl) -> CC(Cl)CCO + methanethiol (CS): ΔH 3.8 kcal/mol
  broken: C-C in CC(CS)CCO 81.7, Cl-H in hydrogen chloride (Cl) 103.0
  formed: C-Cl in CC(Cl)CCO 86.1, C-H in methanethiol (CS) 94.8

COC(C)(O)CF + hydrogen sulfide (S) -> COC(C)(O)CS + hydrogen fluoride (F): ΔH -10.9 kcal/mol
  broken: C-F in COC(C)(O)CF 113.3, S-H in hydrogen sulfide (S) 90.9
  formed: C-S in COC(C)(O)CS 78.8, F-H in hydrogen fluoride (F) 136.3